Computed bond strengths (isolated molecules, 298.15 K, ±0.02 eV)

2-cyclobutylthiophene, c1csc(C2CCC2)c1

bond: radicals formed; bond dissociation enthalpy (eV)
C-C: [c]1cccs1 + [CH]1CCC1; 4.747
C-H: [c]1csc(C2CCC2)c1 + hydrogen atom, [H]; 4.995
C-H: [c]1ccc(C2CCC2)s1 + hydrogen atom, [H]; 5.092
C-H: c1csc([C]2CCC2)c1 + hydrogen atom, [H]; 3.664
C-H: [CH]1CCC1c1cccs1 + hydrogen atom, [H]; 4.356
C-H: [CH]1CC(c2cccs2)C1 + hydrogen atom, [H]; 4.360
C-H: [c]1ccsc1C1CCC1 + hydrogen atom, [H]; 4.999

C#CC1CCC(Br)C1

C-C: [C]#C + BrC1C[CH]CC1; 5.279
C-Br: C#CC1C[CH]CC1 + bromine atom, [Br]; 2.986
C-H: [C]#CC1CCC(Br)C1 + hydrogen atom, [H]; 5.780
C-H: C#C[C]1CCC(Br)C1 + hydrogen atom, [H]; 3.694
C-H: C#CC1[CH]CC(Br)C1 + hydrogen atom, [H]; 4.247
C-H: C#CC1C[CH]C(Br)C1 + hydrogen atom, [H]; 4.067
C-H: C#CC1CC[C](Br)C1 + hydrogen atom, [H]; 4.181
C-H: C#CC1[CH]C(Br)CC1 + hydrogen atom, [H]; 4.136

C#CC1CCC(C#C)C1

C-C: [C]#C + C#CC1C[CH]CC1; 5.263
C-H: [C]#CC1CCC(C#C)C1 + hydrogen atom, [H]; 5.773
C-H: C#C[C]1CCC(C#C)C1 + hydrogen atom, [H]; 3.670
C-H: C#CC1[CH]CC(C#C)C1 + hydrogen atom, [H]; 4.229
C-H: C#CC1[CH]C(C#C)CC1 + hydrogen atom, [H]; 4.296